Enthalpies of homolysis, computed (gas phase, 298.15 K, ±1.9 kJ/mol)

NC1COC(N)C1

bond: radicals formed; enthalpy of homolysis (kJ/mol)
C-N: [NH2] (amino radical) + NC1C[CH]CO1; 358
C-N: NC1C[CH]OC1 + [NH2] (amino radical); 370
N-H: [NH]C1COC(N)C1 + [H] (hydrogen atom); 422
C-H: N[C]1COC(N)C1 + [H] (hydrogen atom); 388
C-H: NC1[CH]OC(N)C1 + [H] (hydrogen atom); 390
C-H: N[C]1CC(N)CO1 + [H] (hydrogen atom); 395
N-H: [NH]C1CC(N)CO1 + [H] (hydrogen atom); 431
C-H: NC1[CH]C(N)OC1 + [H] (hydrogen atom); 419

NCC1CC(C=O)CO1

C-N: [NH2] (amino radical) + [CH2]C1CC(C=O)CO1; 372
C-C: [CH2]N + O=CC1C[CH]OC1; 340
C-C: NCC1C[CH]CO1 + [CH]=O (formyl radical); 345
N-H: [NH]CC1CC(C=O)CO1 + [H] (hydrogen atom); 428
C-H: N[CH]C1CC(C=O)CO1 + [H] (hydrogen atom); 389
C-H: NC[C]1CC(C=O)CO1 + [H] (hydrogen atom); 396
C-H: NCC1[CH]C(C=O)CO1 + [H] (hydrogen atom); 415
C-H: NCC1C[C](C=O)CO1 + [H] (hydrogen atom); 372
C-H: NCC1CC([C]=O)CO1 + [H] (hydrogen atom); 378
C-H: NCC1CC(C=O)[CH]O1 + [H] (hydrogen atom); 393

NCC1CC(Cl)CO1

C-N: [NH2] (amino radical) + [CH2]C1CC(Cl)CO1; 368
C-C: [CH2]N + ClC1C[CH]OC1; 337
C-Cl: NCC1C[CH]CO1 + [Cl] (chlorine atom); 350
N-H: [NH]CC1CC(Cl)CO1 + [H] (hydrogen atom); 422
C-H: N[CH]C1CC(Cl)CO1 + [H] (hydrogen atom); 389
C-H: NC[C]1CC(Cl)CO1 + [H] (hydrogen atom); 394
C-H: NCC1[CH]C(Cl)CO1 + [H] (hydrogen atom); 409
C-H: NCC1C[C](Cl)CO1 + [H] (hydrogen atom); 407
C-H: NCC1CC(Cl)[CH]O1 + [H] (hydrogen atom); 380

NCC1CC(F)CO1

C-N: [NH2] (amino radical) + [CH2]C1CC(F)CO1; 367
C-C: [CH2]N + FC1C[CH]OC1; 338
C-F: NCC1C[CH]CO1 + [F] (fluorine atom); 475
N-H: [NH]CC1CC(F)CO1 + [H] (hydrogen atom); 423
C-H: N[CH]C1CC(F)CO1 + [H] (hydrogen atom); 385
C-H: NC[C]1CC(F)CO1 + [H] (hydrogen atom); 395
C-H: NCC1[CH]C(F)CO1 + [H] (hydrogen atom); 417
C-H: NCC1C[C](F)CO1 + [H] (hydrogen atom); 423
C-H: NCC1CC(F)[CH]O1 + [H] (hydrogen atom); 387

NCC1CC(N)CO1

C-N: [NH2] (amino radical) + [CH2]C1CC(N)CO1; 367
C-C: [CH2]N + NC1C[CH]OC1; 331
C-N: NCC1C[CH]CO1 + [NH2] (amino radical); 355
N-H: [NH]CC1CC(N)CO1 + [H] (hydrogen atom); 421
C-H: N[CH]C1CC(N)CO1 + [H] (hydrogen atom); 385
C-H: NC[C]1CC(N)CO1 + [H] (hydrogen atom); 388
C-H: NCC1[CH]C(N)CO1 + [H] (hydrogen atom); 412
C-H: NCC1C[C](N)CO1 + [H] (hydrogen atom); 386
N-H: [NH]C1COC(CN)C1 + [H] (hydrogen atom); 415
C-H: NCC1CC(N)[CH]O1 + [H] (hydrogen atom); 392

NCC1CC(O)CO1

C-N: [NH2] (amino radical) + [CH2]C1CC(O)CO1; 382
C-C: [CH2]N + OC1C[CH]OC1; 347
C-O: NCC1C[CH]CO1 + [OH] (hydroxyl radical); 411
N-H: [NH]CC1CC(O)CO1 + [H] (hydrogen atom); 423
C-H: N[CH]C1CC(O)CO1 + [H] (hydrogen atom); 395
C-H: NC[C]1CC(O)CO1 + [H] (hydrogen atom); 396
C-H: NCC1[CH]C(O)CO1 + [H] (hydrogen atom); 416
C-H: NCC1C[C](O)CO1 + [H] (hydrogen atom); 422
O-H: NCC1CC([O])CO1 + [H] (hydrogen atom); 458
C-H: NCC1CC(O)[CH]O1 + [H] (hydrogen atom); 395